Bond lengths and angles of CP(C)CC(=O)CC1CCC1, calculated (isolated molecules, atoms numbered as in the SMILES, hydrogens last)

bond	length (Å)
C1-P2	1.835
P2-C3	1.833
P2-C4	1.860
C4-C5	1.506
C5=O6	1.214
C5-C7	1.512
C7-C8	1.509
C8-C9	1.545
C9-C10	1.545
C10-C11	1.545
C11-C8	1.545
C1-H12	1.091
C1-H13	1.090
C1-H14	1.089
C3-H15	1.090
C3-H16	1.091
C3-H17	1.089
C4-H18	1.092
C4-H19	1.091
C7-H20	1.095
C7-H21	1.096
C8-H22	1.090
C9-H23	1.091
C9-H24	1.088
C10-H25	1.087
C10-H26	1.089
C11-H27	1.087
C11-H28	1.092

angle	value (degrees)
C1-P2-C3	99.6
C1-P2-C4	98.1
C3-P2-C4	98.8
P2-C4-C5	109.4
C4-C5-O6	121.2
C4-C5-C7	116.6
O6-C5-C7	122.1
C5-C7-C8	113.2
C7-C8-C9	118.5
C7-C8-C11	118.2
C9-C8-C11	88.2
C8-C9-C10	88.2
C9-C10-C11	88.2
C10-C11-C8	88.3